**Computed isomers (isolated molecules, 298.15 K)**

**C6H11NS (±0.18 kcal/mol)**

| isomer | relative enthalpy (kcal/mol) |
| --- | --- |
| C1C[C@@H]2NCS[C@@H]2C1 | 0.0 |
| C1C[C@@H]2NCS[C@H]2C1 | 6.0 |

**C3H6F2N2O2 (±0.4 kcal/mol)**

| isomer | relative enthalpy (kcal/mol) |
| --- | --- |
| NCN(C(=O)O)C(F)F | 0.0 |
| CONC(=O)NC(F)F | 45.6 |
| N[C@@H](C[N+](=O)[O-])C(F)F | 79.8 |

**C8H15NOS (±0.2 kcal/mol)**

| isomer | relative enthalpy (kcal/mol) |
| --- | --- |
| CN(C)/C=C(\C1CC1)[S@@](C)=O | 0.0 |
| CN(C)/C=C(/C1CC1)[S@@](C)=O | 3.2 |

**C5H8O4 (±0.19 kcal/mol)**

| isomer | relative enthalpy (kcal/mol) |
| --- | --- |
| O=C1OC[C@@H](O)[C@H]1CO | 0.0 |
| O=C1OC[C@@H](O)[C@@H]1CO | 1.6 |